**Computed bonds broken and formed (gas phase, 298.15 K, bond dissociation enthalpies in kJ/mol, ±2 kJ/mol)**

CC(C)c1nc(C(F)(F)F)c[nH]1 + chlorine, ClCl → hydrogen chloride, Cl + CC(C)c1nc(C(F)(F)F)c(Cl)[nH]1; broken H-C in CC(C)c1nc(C(F)(F)F)c[nH]1 509.1, Cl-Cl in chlorine, ClCl 242.0; formed H-Cl in hydrogen chloride, Cl 431.1, C-Cl in CC(C)c1nc(C(F)(F)F)c(Cl)[nH]1 419.6; ΔH 751.1 - 850.7 = -99.6 kJ/mol